# Bond dissociation enthalpies of COC(=O)CSc1cncc(Cl)c1 (calculated, gas phase, 298.15 K, ±0.6 kcal/mol)

bond	radicals formed	bond dissociation enthalpy (kcal/mol)
C-S	[CH2]C(=O)OC + [S]c1cncc(Cl)c1	62.4
C-C	CO[C]=O + [CH2]Sc1cncc(Cl)c1	84.4
C-H	COC(=O)[CH]Sc1cncc(Cl)c1 + [H] (hydrogen atom)	86.7
C-O	[CH3] (methyl radical) + [O]C(=O)CSc1cncc(Cl)c1	87.0
C-S	COC(=O)C[S] + Clc1c[c]cnc1	87.4
C-Cl	COC(=O)CSc1c[c]cnc1 + [Cl] (chlorine atom)	96.0
C-O	C[O] (methoxy radical) + O=[C]CSc1cncc(Cl)c1	99.4
C-H	[CH2]OC(=O)CSc1cncc(Cl)c1 + [H] (hydrogen atom)	99.9
C-H	COC(=O)CSc1[c]ncc(Cl)c1 + [H] (hydrogen atom)	107.3
C-H	COC(=O)CSc1cn[c]c(Cl)c1 + [H] (hydrogen atom)	108.8
C-H	COC(=O)CSc1[c]c(Cl)cnc1 + [H] (hydrogen atom)	113.9